Bonds broken and formed (computed, isolated molecules, 298.15 K, bond dissociation enthalpies in kJ/mol, from a machine-learned potential, ±1.9 kJ/mol):

C=CCC=CC[SiH3] + water (O) -> OC[SiH3] + C=CCC=C; broken C-C in C=CCC=CC[SiH3] 415.2, O-H in water (O) 496.4; formed C-O in OC[SiH3] 361.8, C-H in C=CCC=C 465.2; ΔH 911.6 - 827.0 = 84.6 kJ/mol